Enthalpies of isomers, computed (gas phase, 298.15 K, from a machine-learned potential, ±0.9 kJ/mol)

C8H10O

isomer: ΔH relative to the lowest isomer listed (kJ/mol)
C#CC/C(O)=C/C1CC1: 0.0
C#CC/C(O)=C\C1CC1: 12.9

C11H21NO3S

CO[C@]12CCCCC[C@H]1C[C@H](S(N)(=O)=O)C2: 0.0
CO[C@]12CCCCC[C@H]1C[C@@H](S(N)(=O)=O)C2: 0.4
CO[C@]12CCCCC[C@@H]1C[C@@H](S(N)(=O)=O)C2: 5.7
CO[C@]12CCCCC[C@@H]1C[C@H](S(N)(=O)=O)C2: 9.8